## Calculated conformers (gas phase, atoms numbered as in the SMILES, hydrogens last, ±0.4 kJ/mol)

### CC(=O)[C@@]12CCS[C@H]3CCCOC[C@]31CC2

conformer: shape; energy above the lowest (kJ/mol)
- 1: C1-C2-C4-C5 -48°; 0.00
- 2: C1-C2-C4-C5 134°; 3.44
- 3: C1-C2-C4-C5 -37°; 4.08
- 4: C1-C2-C4-C5 126°; 8.26
- 5: C1-C2-C4-C5 131°; 12.42

### Nc1cc(-c2ccccc2)cc(C(F)(F)F)c1

conformer: shape | energy above the lowest (kJ/mol)
- 1: H18-N1-C2-C3 26°; C3-C4-C5-C6 39°; C11-C12-C13-F14 89° | 0.00
- 2: H18-N1-C2-C3 -25°; C3-C4-C5-C6 -39°; C11-C12-C13-F14 140° | 0.05

### C[C@@H](O[C@@H]1CNC[C@@H]2C[C@@](Cl)(Br)[C@H]2C1)OC(F)(F)F

- 1: C1-C2-O3-C4 -173°; C2-O3-C4-C5 -166°; C1-C2-O15-C16 110°; C2-O15-C16-F17 62° | 0.00
- 2: C1-C2-O3-C4 -137°; C2-O3-C4-C5 -156°; C1-C2-O15-C16 165°; C2-O15-C16-F17 -170° | 0.41
- 3: C1-C2-O3-C4 -169°; C2-O3-C4-C5 -100°; C1-C2-O15-C16 113°; C2-O15-C16-F17 -55° | 0.56
- 4: C1-C2-O3-C4 41°; C2-O3-C4-C5 -167°; C1-C2-O15-C16 145°; C2-O15-C16-F17 59° | 2.51
- 5: C1-C2-O3-C4 -165°; C2-O3-C4-C5 -144°; C1-C2-O15-C16 -47°; C2-O15-C16-F17 -166° | 3.06

### CC[C@@H](C)[C@]1(S(C)(=O)=O)C[C@]1(NC)OC

- 1: C1-C2-C3-C4 67°; C2-C3-C5-S6 -52°; C3-C5-S6-C7 84°; C10-C11-N12-C13 -79°; C10-C11-O14-C15 -159°; hydrogen bond N12-H···O9 2.07 Å | 0.00
- 2: C1-C2-C3-C4 66°; C2-C3-C5-S6 -74°; C3-C5-S6-C7 -78°; C10-C11-N12-C13 149°; C10-C11-O14-C15 82°; hydrogen bond N12-H···O8 2.11 Å | 3.37
- 3: C1-C2-C3-C4 68°; C2-C3-C5-S6 -46°; C3-C5-S6-C7 -56°; C10-C11-N12-C13 -71°; C10-C11-O14-C15 -160°; hydrogen bond N12-H···O9 2.06 Å | 11.02
- 4: C1-C2-C3-C4 168°; C2-C3-C5-S6 -57°; C3-C5-S6-C7 89°; C10-C11-N12-C13 -39°; C10-C11-O14-C15 78° | 11.70
- 5: C1-C2-C3-C4 67°; C2-C3-C5-S6 -55°; C3-C5-S6-C7 92°; C10-C11-N12-C13 -76°; C10-C11-O14-C15 -161° | 13.11

### CN(C)C[C@@H](O)CS

- 1: C1-N2-C4-C5 76°; N2-C4-C5-O6 48°; C4-C5-O6-H18 -29°; C4-C5-C7-S8 -61°; C5-C7-S8-H21 -56°; hydrogen bond O6-H···N2 2.10 Å | 0.00
- 2: C1-N2-C4-C5 -162°; N2-C4-C5-O6 48°; C4-C5-O6-H18 -30°; C4-C5-C7-S8 65°; C5-C7-S8-H21 169°; hydrogen bond O6-H···N2 2.10 Å | 7.07

### C#C[SiH2]OCF

- 1: C2-Si3-O4-C5 -44°; Si3-O4-C5-F6 -63° | 0.00
- 2: C2-Si3-O4-C5 -153°; Si3-O4-C5-F6 -64° | 3.91
- 3: C2-Si3-O4-C5 61°; Si3-O4-C5-F6 173° | 9.12
- 4: C2-Si3-O4-C5 -179°; Si3-O4-C5-F6 179° | 14.69